Bonds broken and formed, calculated (isolated molecules, 298.15 K, bond dissociation enthalpies in kJ/mol, machine-learned potential, ±2 kJ/mol):

CC(C)(C)C1CC(=O)N(S)C1 + C → CSN1CC(C(C)(C)C)CC1=O + [H][H]: ΔH 46.3 kJ/mol
  broken: S-H in CC(C)(C)C1CC(=O)N(S)C1 312.2, C-H in C 438.0
  formed: S-C in CSN1CC(C(C)(C)C)CC1=O 268.5, H-H in [H][H] 435.4